# Geometry and vibrations (computed, gas phase, Å, at the energy minimum)

## CS(=O)(=O)CC(=O)OC(=O)Cc1ccco1, C9H10O6S

26
CS(=O)(=O)CC(=O)OC(=O)Cc1ccco1 C9H10O6S
C -1.6054 0.7366 -3.5758
S -0.9378 1.5340 -2.1523
O 0.2481 0.8289 -1.7575
O -0.8929 2.9415 -2.3938
C -2.1800 1.2655 -0.8947
C -2.4637 -0.1985 -0.6640
O -3.4797 -0.7213 -1.0108
O -1.4540 -0.9778 -0.1628
C -0.4979 -0.4797 0.7097
O -0.6939 0.4532 1.4243
C 0.7436 -1.3224 0.6124
C 1.7152 -1.0471 1.6930
C 2.8765 -0.3510 1.7432
C 3.3306 -0.4285 3.0997
C 2.4071 -1.1644 3.7614
O 1.4120 -1.5540 2.9199
H -1.7152 -0.3266 -3.3804
H -2.5577 1.1947 -3.8271
H -0.8810 0.9053 -4.3693
H -1.7818 1.7559 -0.0098
H -3.0961 1.7464 -1.2241
H 1.1844 -1.0954 -0.3586
H 0.4436 -2.3704 0.5975
H 3.3429 0.1603 0.9199
H 4.2205 0.0044 3.5196
H 2.3125 -1.4897 4.7802

Harmonic vibrations (cm^-1): 17, 29, 40, 60, 70, 86, 101, 161, 186, 213, 246, 275, 298, 319, 330, 354, 423, 454, 499, 539, 546, 610, 641, 655, 706, 738, 749, 782, 820, 824, 856, 881, 900, 919, 923, 960, 975, 978, 999, 1032, 1091, 1107, 1130, 1178, 1192, 1207, 1249, 1253, 1269, 1295, 1361, 1380, 1387, 1430, 1443, 1446, 1459, 1463, 1551, 1656, 1824, 1849, 3062, 3069, 3103, 3120, 3169, 3176, 3178, 3260, 3271, 3295
Zero-point energy: 497.1 kJ/mol
Entropy at 298.15 K (vibrations below 60 cm^-1 counted as 60): 534.4 J/(mol K)
Rotational constants (GHz): 1.010, 0.258, 0.227

## C[S@@](=O)CC(=O)OC(=O)CB(O)O, C5H9BO6S

22
C[S@@](=O)CC(=O)OC(=O)CB(O)O C5H9BO6S
C -2.3281 -1.4687 -0.3298
S -1.0954 -1.6774 -1.6114
O -0.7104 -0.3091 -2.0618
C 0.2674 -2.2917 -0.5662
C 0.7131 -1.2198 0.3886
O 0.2105 -1.0102 1.4597
O 1.6870 -0.4778 -0.1615
C 2.1642 0.6238 0.6291
O 2.9018 0.4142 1.5313
C 1.6516 1.9122 0.1011
B 0.1184 2.1626 0.4924
O -0.0981 3.0023 1.5391
O -0.9339 1.6254 -0.1605
H -3.1981 -1.0479 -0.8275
H -1.9594 -0.7942 0.4389
H -2.5690 -2.4458 0.0851
H 1.0615 -2.5659 -1.2552
H -0.1011 -3.1603 -0.0255
H 1.7360 1.8861 -0.9858
H 2.2633 2.7108 0.5112
H -1.0361 3.1069 1.7141
H -0.7451 1.0246 -0.9053

Harmonic vibrations (cm^-1): 22, 57, 77, 85, 109, 125, 150, 178, 202, 216, 250, 310, 336, 375, 407, 439, 455, 524, 553, 593, 628, 673, 698, 716, 789, 796, 845, 886, 888, 907, 955, 968, 1003, 1040, 1066, 1087, 1135, 1145, 1190, 1220, 1233, 1313, 1350, 1362, 1449, 1454, 1462, 1467, 1470, 1784, 1882, 3050, 3070, 3093, 3152, 3156, 3168, 3169, 3518, 3853
Zero-point energy: 416.0 kJ/mol
Entropy at 298.15 K (vibrations below 60 cm^-1 counted as 60): 495.1 J/(mol K)
Rotational constants (GHz): 1.042, 0.554, 0.448

## C[S@@](=O)CC(=O)OC(=O)CBr, C5H7BrO4S

18
C[S@@](=O)CC(=O)OC(=O)CBr C5H7BrO4S
C 0.9013 -1.9658 1.2455
S 1.0283 -1.5307 -0.4914
O -0.3601 -1.3990 -0.9968
C 1.6982 0.1541 -0.2661
C 0.8996 0.9544 0.7219
O 1.3174 1.3141 1.7803
O -0.4419 1.1148 0.4492
C -0.8991 1.2595 -0.8405
O -0.2301 1.6858 -1.7335
C -2.3451 0.8850 -0.9348
Br -3.4184 2.2876 -0.1342
H 0.5652 -2.9988 1.2751
H 0.1706 -1.3203 1.7292
H 1.8779 -1.8722 1.7173
H 2.7145 0.0547 0.1071
H 1.6909 0.5967 -1.2576
H -2.6279 0.8118 -1.9764
H -2.5413 -0.0316 -0.3941

Harmonic vibrations (cm^-1): 24, 49, 65, 85, 106, 132, 179, 200, 236, 288, 317, 374, 381, 455, 514, 543, 632, 682, 694, 748, 765, 822, 894, 917, 956, 971, 1007, 1075, 1114, 1143, 1213, 1239, 1258, 1283, 1342, 1443, 1450, 1475, 1479, 1824, 1836, 3046, 3100, 3139, 3153, 3161, 3174, 3221
Zero-point energy: 324.2 kJ/mol
Entropy at 298.15 K (vibrations below 60 cm^-1 counted as 60): 475.0 J/(mol K)
Rotational constants (GHz): 1.358, 0.349, 0.327

## C[S@@](=O)CC(=O)OC(=O)CS, C5H8O4S2

19
C[S@@](=O)CC(=O)OC(=O)CS C5H8O4S2
C 0.5667 2.4398 1.2110
S 1.5748 1.5578 0.0211
O 1.8087 0.2073 0.5908
C 0.2986 1.3559 -1.2732
C -0.6794 0.3084 -0.8234
O -1.5734 0.4955 -0.0400
O -0.4054 -0.8780 -1.3887
C -1.1276 -1.9993 -0.8899
O -1.8714 -2.5664 -1.6175
C -0.7288 -2.3943 0.4986
S 0.9472 -3.0915 0.4999
H 0.3126 3.4178 0.8055
H -0.3262 1.8610 1.4334
H 1.1891 2.5526 2.0951
H -0.1957 2.3135 -1.4179
H 0.8210 1.0440 -2.1726
H -0.7780 -1.5443 1.1721
H -1.4075 -3.1729 0.8327
H 1.5747 -1.9069 0.4631

Harmonic vibrations (cm^-1): 33, 57, 68, 93, 114, 151, 193, 200, 224, 249, 327, 351, 364, 401, 434, 542, 583, 650, 695, 715, 734, 792, 816, 841, 891, 962, 965, 999, 1036, 1084, 1108, 1140, 1217, 1242, 1267, 1316, 1342, 1453, 1462, 1467, 1470, 1785, 1874, 2678, 3048, 3096, 3105, 3154, 3168, 3171, 3174
Zero-point energy: 348.7 kJ/mol
Entropy at 298.15 K (vibrations below 60 cm^-1 counted as 60): 471.3 J/(mol K)
Rotational constants (GHz): 1.288, 0.587, 0.468

## C[S@@](=O)CC(=O)OC(=O)Cc1ccco1, C9H10O5S

25
C[S@@](=O)CC(=O)OC(=O)Cc1ccco1 C9H10O5S
C -2.1846 0.0414 0.5637
S -1.8329 1.5906 -0.2689
O -3.0315 2.4375 -0.0964
C -0.6368 2.2341 0.9659
C 0.7120 1.5910 0.8690
O 1.6184 1.9890 0.1931
O 0.7858 0.4912 1.6716
C 1.9040 -0.3570 1.5973
O 2.3903 -0.7285 2.6145
C 2.3272 -0.7953 0.2133
C 1.2005 -1.1057 -0.7011
C 0.7041 -0.5033 -1.8106
C -0.3839 -1.3205 -2.2603
C -0.4649 -2.3505 -1.3857
O 0.4896 -2.2373 -0.4211
H -2.5976 0.2727 1.5437
H -1.2803 -0.5573 0.6441
H -2.9222 -0.4727 -0.0469
H -0.5454 3.2851 0.7062
H -1.0870 2.1112 1.9481
H 2.9661 -1.6643 0.3563
H 2.9185 0.0087 -0.2188
H 1.0698 0.4080 -2.2496
H -1.0114 -1.1603 -3.1184
H -1.1078 -3.2075 -1.3091

Harmonic vibrations (cm^-1): 40, 47, 60, 74, 85, 87, 113, 168, 190, 232, 236, 292, 305, 334, 370, 383, 433, 507, 573, 611, 624, 649, 685, 692, 757, 785, 802, 816, 842, 886, 889, 899, 914, 949, 955, 983, 1000, 1033, 1095, 1104, 1127, 1129, 1176, 1216, 1231, 1245, 1277, 1298, 1336, 1341, 1424, 1448, 1450, 1456, 1470, 1548, 1646, 1806, 1861, 3050, 3088, 3090, 3147, 3158, 3168, 3169, 3261, 3271, 3292
Zero-point energy: 482.6 kJ/mol
Entropy at 298.15 K (vibrations below 60 cm^-1 counted as 60): 517.5 J/(mol K)
Rotational constants (GHz): 0.706, 0.499, 0.361